Electron affinities of radicals, calculated (isolated molecules, 298.15 K, ±0.6 kcal/mol):

radical: anion; electron affinity (kcal/mol)
C1CCCC(CCCC2CC[N]C2)CCC1: C1CCCC(CCCC2CC[N-]C2)CCC1; 16.6
C#Cc1cc([NH])c(CC)o1: C#Cc1cc([NH-])c(CC)o1; 30.4
Cc1ccc(C(=O)[C]2CC2)cc1: Cc1ccc(C(=O)[C-]2CC2)cc1; 44.2
CC([S])CCCN: CC([S-])CCCN; 50.9
CS[CH]C(=O)Nc1cccc(OC(C)=O)c1: CS[CH-]C(=O)Nc1cccc(OC(C)=O)c1; 51.0
[CH2]C(=O)Oc1cccc(NC(=O)CSC)c1: [CH2-]C(=O)Oc1cccc(NC(=O)CSC)c1; 54.3
[C]#Cc1cc(N)c(CC)o1: [C-]#Cc1cc(N)c(CC)o1; 64.3
CSCC(=O)[N]c1cccc(OC(C)=O)c1: CSCC(=O)[N-]c1cccc(OC(C)=O)c1; 70.9